Conformers (computed, gas phase, atoms numbered as in the SMILES, hydrogens last, ±0.4 kJ/mol):

CC(C)[C@@H](C)O[C@@H]1CS[C@H](S(=O)(=O)Nc2ccccc2)N1

conformer  shape                                                                                             relative energy (kJ/mol)
1          C1-C2-C4-C5 178°; C2-C4-O6-C7 162°; C4-O6-C7-C8 -147°; S9-C10-S11-O12 -77°; C10-S11-N14-C15 -54°  0.0
2          C1-C2-C4-C5 178°; C2-C4-O6-C7 132°; C4-O6-C7-C8 -169°; S9-C10-S11-O12 -75°; C10-S11-N14-C15 66°   0.6
3          C1-C2-C4-C5 55°; C2-C4-O6-C7 149°; C4-O6-C7-C8 -157°; S9-C10-S11-O12 -69°; C10-S11-N14-C15 61°    1.5
4          C1-C2-C4-C5 -62°; C2-C4-O6-C7 153°; C4-O6-C7-C8 -155°; S9-C10-S11-O12 159°; C10-S11-N14-C15 -76°  12.2
5          C1-C2-C4-C5 66°; C2-C4-O6-C7 76°; C4-O6-C7-C8 -103°; S9-C10-S11-O12 -25°; C10-S11-N14-C15 -56°    13.3

CC(C)[C@@H](C)O[C@H]1CS[C@@H](S(=O)(=O)Nc2ccccc2)N1

conformer  shape                                                                                             relative energy (kJ/mol)
1          C1-C2-C4-C5 -57°; C2-C4-O6-C7 114°; C4-O6-C7-C8 -57°; S9-C10-S11-O12 -60°; C10-S11-N14-C15 70°    0.0
2          C1-C2-C4-C5 -61°; C2-C4-O6-C7 147°; C4-O6-C7-C8 167°; S9-C10-S11-O12 -158°; C10-S11-N14-C15 -61°  3.9
3          C1-C2-C4-C5 -60°; C2-C4-O6-C7 151°; C4-O6-C7-C8 164°; S9-C10-S11-O12 79°; C10-S11-N14-C15 58°     4.1
4          C1-C2-C4-C5 67°; C2-C4-O6-C7 80°; C4-O6-C7-C8 155°; S9-C10-S11-O12 71°; C10-S11-N14-C15 -60°      7.7
5          C1-C2-C4-C5 59°; C2-C4-O6-C7 114°; C4-O6-C7-C8 83°; S9-C10-S11-O12 77°; C10-S11-N14-C15 57°       12.9

CC(C)[C@@H](C)O[C@H]1CS[C@H](S(=O)(=O)Nc2ccccc2)N1

conformer  shape                                                                                            relative energy (kJ/mol)
1          C1-C2-C4-C5 -61°; C2-C4-O6-C7 101°; C4-O6-C7-C8 174°; S9-C10-S11-O12 -81°; C10-S11-N14-C15 -57°  0.0
2          C1-C2-C4-C5 -61°; C2-C4-O6-C7 153°; C4-O6-C7-C8 166°; S9-C10-S11-O12 71°; C10-S11-N14-C15 73°    3.3
3          C1-C2-C4-C5 -55°; C2-C4-O6-C7 67°; C4-O6-C7-C8 144°; S9-C10-S11-O12 -64°; C10-S11-N14-C15 57°    4.8
4          C1-C2-C4-C5 -60°; C2-C4-O6-C7 67°; C4-O6-C7-C8 143°; S9-C10-S11-O12 60°; C10-S11-N14-C15 -65°    5.7
5          C1-C2-C4-C5 -60°; C2-C4-O6-C7 68°; C4-O6-C7-C8 143°; S9-C10-S11-O12 52°; C10-S11-N14-C15 71°     7.9

CC(C)[C@@H](C)Oc1ncon1

conformer  shape                                                  relative energy (kJ/mol)
1          C1-C2-C4-C5 58°; C2-C4-O6-C7 156°; C4-O6-C7-N8 -180°   0.0
2          C1-C2-C4-C5 -60°; C2-C4-O6-C7 155°; C4-O6-C7-N8 -180°  0.7
3          C1-C2-C4-C5 68°; C2-C4-O6-C7 155°; C4-O6-C7-N8 180°    2.0
4          C1-C2-C4-C5 -179°; C2-C4-O6-C7 156°; C4-O6-C7-N8 -3°   5.8
5          C1-C2-C4-C5 71°; C2-C4-O6-C7 76°; C4-O6-C7-N8 11°      6.7

CC(C)[C@@H](C)Oc1noc([N+](=O)[O-])n1

conformer  shape                                                                        relative energy (kJ/mol)
1          C1-C2-C4-C5 -180°; C2-C4-O6-C7 156°; C4-O6-C7-N8 0°; O9-C10-N11-O12 179°     0.0
2          C1-C2-C4-C5 -59°; C2-C4-O6-C7 155°; C4-O6-C7-N8 1°; O9-C10-N11-O12 2°        0.7
3          C1-C2-C4-C5 70°; C2-C4-O6-C7 81°; C4-O6-C7-N8 1°; O9-C10-N11-O12 1°          1.4
4          C1-C2-C4-C5 -57°; C2-C4-O6-C7 154°; C4-O6-C7-N8 -1°; O9-C10-N11-O12 178°     1.9
5          C1-C2-C4-C5 -180°; C2-C4-O6-C7 156°; C4-O6-C7-N8 177°; O9-C10-N11-O12 -178°  4.6

CC(C)[C@@H](C)S(=O)(=O)c1c[nH]c([N+](=O)[O-])c1

conformer  shape                                                                       relative energy (kJ/mol)
1          C1-C2-C4-C5 74°; C2-C4-S6-O7 52°; C4-S6-C9-C10 107°; N11-C12-N13-O14 -179°  0.0
2          C1-C2-C4-C5 -46°; C2-C4-S6-O7 56°; C4-S6-C9-C10 -94°; N11-C12-N13-O14 180°  0.9
3          C1-C2-C4-C5 -45°; C2-C4-S6-O7 170°; C4-S6-C9-C10 92°; N11-C12-N13-O14 1°    1.7
4          C1-C2-C4-C5 -37°; C2-C4-S6-O7 50°; C4-S6-C9-C10 101°; N11-C12-N13-O14 180°  2.9
5          C1-C2-C4-C5 -35°; C2-C4-S6-O7 -177°; C4-S6-C9-C10 -91°; N11-C12-N13-O14 0°  4.0